## Calculated geometry (gas phase, Å, at the energy minimum)

38
C16H22
H 1.7914 -4.0754 -0.6279
H 1.1941 4.1334 2.9462
C 0.3797 2.8544 1.3955
H -0.0301 -6.4396 0.1270
C -0.0071 -6.0960 -0.9081
C -0.7317 2.3032 2.2890
H -1.0740 1.3357 1.9203
C -0.5050 2.0348 -1.0520
H -1.4415 2.2013 -1.5690
C -0.1363 0.6131 -0.9471
H 2.0052 1.9339 2.4523
C -0.2008 3.0814 0.0073
H -2.0394 -0.1346 -1.3608
C -1.7523 -2.7360 -1.2689
C 0.5688 -2.3373 -0.8489
H -0.9764 3.8396 0.0411
H 0.0002 4.9307 1.9176
H 0.9006 0.3867 -0.7347
C 0.8278 4.2200 1.9223
H 1.5862 2.7088 -1.2489
C 0.7893 -3.7047 -0.8036
C -0.2537 -4.6162 -0.9870
H -2.7517 -2.3640 -1.4561
H 1.4057 -1.6665 -0.7109
C -1.5272 -4.1073 -1.2236
H 0.3936 3.8604 -1.9968
H -0.3774 2.1763 3.3132
C 1.5751 1.9056 1.4502
H 1.2860 0.8764 1.2490
H 0.9682 -6.3532 -1.3183
H 1.6294 4.6283 1.3054
C 0.5702 3.0774 -1.2748
H -2.3537 -4.7892 -1.3775
H -0.7659 -6.6494 -1.4580
H 2.3584 2.1961 0.7494
C -0.7129 -1.8224 -1.0810
H -1.5860 2.9819 2.3081
C -1.0065 -0.3876 -1.1398
SMILES: Cc1ccc(/C=C/[C@@H]2C[C@@H]2C(C)(C)C)cc1

38
C16H22
H 3.1985 -3.0444 2.8869
H 3.6179 0.0861 0.8666
C -1.9290 1.2034 -1.0281
C 0.3843 -2.4920 1.5128
C 3.6771 -2.2335 2.3365
C -2.2279 1.6780 -2.3071
H -2.3211 1.5161 1.0675
H -0.7687 0.0376 1.2036
H 2.4977 -3.1097 -0.7902
C 3.0118 -3.2361 0.1627
H 1.4991 -0.6783 1.9962
H 2.5798 -4.0934 0.6786
C 0.4167 -1.5587 0.3193
C 3.6335 -0.8282 0.2717
H 3.1252 -0.6241 -0.6713
H -0.7255 -0.4127 -1.8183
H -4.3863 5.0912 -2.5438
C -3.0710 2.7673 -2.4953
C -1.0190 0.0630 -0.8873
H -0.3402 -2.2835 2.2867
H 0.5480 -3.5405 1.3145
H 3.6660 -1.3432 2.9669
H 4.0533 -3.4737 -0.0559
H -1.7857 1.1898 -3.1662
C 1.5281 -1.5428 1.3402
C -2.5174 1.8580 0.0605
C 2.9494 -1.9734 1.0176
H 0.6411 -2.0219 -0.6325
C -3.6518 3.4188 -1.4113
C -0.5124 -0.4224 0.2536
H -3.7985 3.4321 0.7291
H -4.5096 5.2917 -0.7949
H -3.2771 3.1148 -3.4997
H -5.6274 4.2301 -1.6415
H 4.6741 -1.0738 0.0548
C -3.3581 2.9433 -0.1309
H 4.7176 -2.5084 2.1572
C -4.5924 4.5733 -1.6089
SMILES: Cc1ccc(/C=C/[C@@H]2C[C@H]2C(C)(C)C)cc1